## Reaction thermochemistry (calculated, isolated molecules, 298.15 K, ±0.7 kcal/mol)

reaction: reaction enthalpy (kcal/mol)
CS(=O)(=O)c1ccc2cc(Cl)oc2c1 + O[N+](=O)[O-] ⇌ CS(=O)(=O)c1cc2oc(Cl)cc2cc1[N+](=O)[O-] + O: -22.4
CS(=O)(=O)c1ccc2cc(Cl)oc2c1 + ClCl ⇌ CS(=O)(=O)c1ccc2c(Cl)c(Cl)oc2c1 + Cl: -25.4
CS(=O)(=O)c1ccc2cc(Cl)oc2c1 + ClCl ⇌ O=S(=O)(CCl)c1ccc2cc(Cl)oc2c1 + Cl: -23.2
CS(=O)(=O)c1ccc2cc(Cl)oc2c1 + O[N+](=O)[O-] ⇌ CS(=O)(=O)c1ccc2c([N+](=O)[O-])c(Cl)oc2c1 + O: -23.2
COCCC(C)N=O + ClCl ⇌ COCCC(C)(Cl)N=O + Cl: -29.5
COCCC(C)N=O + ClCl ⇌ COCCC(CCl)N=O + Cl: -25.9
COCCC(C)N=O + C ⇌ CCCOC + CCN=O: 5.2
COCCC(C)N=O + C ⇌ CC + COCCCN=O: 5.8